Reaction energies, computed (isolated molecules, 298.15 K, from a machine-learned potential, ±0.03 eV):

reaction: heat of reaction (eV)
- COC(=O)c1ccc(S(C)(=O)=O)s1 + O[N+](=O)[O-] -> COC(=O)c1cc([N+](=O)[O-])c(S(C)(=O)=O)s1 + O: -0.973
- COC(=O)c1ccc(S(C)(=O)=O)s1 + O -> CO + CS(=O)(=O)c1ccc(C(=O)O)s1: 0.240
- COC(=O)c1ccc(S(C)(=O)=O)s1 + ClCl -> COC(=O)c1cc(Cl)c(S(C)(=O)=O)s1 + Cl: -1.106
- COC(=O)c1ccc(S(C)(=O)=O)s1 + ClCl -> COC(=O)c1sc(S(C)(=O)=O)cc1Cl + Cl: -1.061
- COC(=O)c1ccc(S(C)(=O)=O)s1 + C -> COC=O + Cc1ccc(S(C)(=O)=O)s1: 0.344
- COC(=O)c1ccc(S(C)(=O)=O)s1 + O[N+](=O)[O-] -> COC(=O)c1sc(S(C)(=O)=O)cc1[N+](=O)[O-] + O: -0.853
- COC(=O)c1ccc(S(C)(=O)=O)s1 + ClCl -> COC(=O)c1ccc(S(=O)(=O)CCl)s1 + Cl: -0.993
- COC(=O)c1ccc(S(C)(=O)=O)s1 + ClCl -> CS(=O)(=O)c1ccc(C(=O)OCCl)s1 + Cl: -1.197
- CCc1ncccc1Cl + O[N+](=O)[O-] -> CCc1nccc([N+](=O)[O-])c1Cl + O: -0.949
- CCc1ncccc1Cl + ClCl -> CCc1nccc(Cl)c1Cl + Cl: -1.187
- CCc1ncccc1Cl + ClCl -> ClCCc1ncccc1Cl + Cl: -1.232
- CCc1ncccc1Cl + ClCl -> CCc1ncc(Cl)cc1Cl + Cl: -1.212
- CCc1ncccc1Cl + O[N+](=O)[O-] -> CCc1nc([N+](=O)[O-])ccc1Cl + O: -1.236
- CCc1ncccc1Cl + C -> CC + Cc1ncccc1Cl: 0.101
- CCc1ncccc1Cl + ClCl -> CC(Cl)c1ncccc1Cl + Cl: -1.240
- CC(=O)C(N)C(=O)NCF + O -> CC(O)(O)C(N)C(=O)NCF: -0.265
- CC(=O)C(N)C(=O)NCF + C -> CC(=O)CN + CC(=O)NCF: 0.318
- CC(=O)C(N)C(=O)NCF + CO -> COC(C)(O)C(N)C(=O)NCF: -0.506
- CC(=O)C(N)C(=O)NCF + [H][H] -> CC(O)C(N)C(=O)NCF: -0.597
- CC(=O)C(N)C(=O)NCF + C -> CC + NC(C=O)C(=O)NCF: 0.437
- CC(=O)C(N)C(=O)NCF + O -> CC(=O)C(N)C(=O)O + NCF: 0.140
- CC(=O)C(N)C(=O)NCF + C#N -> CC(O)(C#N)C(N)C(=O)NCF: -0.540
- CC(=O)C(N)C(=O)NCF + ClCl -> CC(=O)C(N)(Cl)C(=O)NCF + Cl: -1.226